Bond lengths and angles, computed (gas phase, atoms numbered as in the SMILES, hydrogens last)

C=C(C)CO/C=C/CF:

bond,length (Å)
C1=C2,1.333
C2-C3,1.497
C2-C4,1.496
C4-O5,1.426
O5-C6,1.346
C6=C7,1.337
C7-C8,1.483
C8-F9,1.397

angle,value (degrees)
C1-C2-C3,123.3
C1-C2-C4,120.3
C3-C2-C4,116.4
C2-C4-O5,108.4
C4-O5-C6,115.9
O5-C6-C7,128.1
C6-C7-C8,119.9
C7-C8-F9,110.7

C=C(C)CO/C=C\CF:

bond,length (Å)
C1=C2,1.334
C2-C3,1.497
C2-C4,1.501
C4-O5,1.429
O5-C6,1.358
C6=C7,1.333
C7-C8,1.485
C8-F9,1.398

angle,value (degrees)
C1-C2-C3,123.4
C1-C2-C4,120.4
C3-C2-C4,116.1
C2-C4-O5,112.0
C4-O5-C6,113.8
O5-C6-C7,122.2
C6-C7-C8,123.4
C7-C8-F9,109.8

C=C(C)CO/C=C\[N+](=O)[O-]:

bond,length (Å)
C1=C2,1.334
C2-C3,1.498
C2-C4,1.498
C4-O5,1.441
O5-C6,1.328
C6=C7,1.341
C7-N8,1.435
N8=O9,1.223
N8-O10,1.229

angle,value (degrees)
C1-C2-C3,123.6
C1-C2-C4,120.2
C3-C2-C4,116.2
C2-C4-O5,111.5
C4-O5-C6,114.2
O5-C6-C7,126.3
C6-C7-N8,125.1
C7-N8-O9,119.3
C7-N8-O10,115.8
O9-N8-O10,124.9

C=C(C)CO/C=C/c1ccc(Cl)cc1:

bond,length (Å)
C1=C2,1.333
C2-C3,1.497
C2-C4,1.496
C4-O5,1.425
O5-C6,1.350
C6=C7,1.341
C7-C8,1.467
C8:C9,1.400
C9:C10,1.387
C10:C11,1.389
C11-Cl12,1.732
C11:C13,1.387
C13:C14,1.389
C14:C8,1.398

angle,value (degrees)
C1-C2-C3,123.4
C1-C2-C4,120.3
C3-C2-C4,116.2
C2-C4-O5,108.2
C4-O5-C6,116.3
O5-C6-C7,127.6
C6-C7-C8,123.4
C7-C8-C9,123.0
C7-C8-C14,119.1
C9-C8-C14,117.8
C8-C9-C10,121.2
C9-C10-C11,119.5
C10-C11-Cl12,119.6
C10-C11-C13,120.7

C=C(C)CO/C=C/c1ccccc1:

bond,length (Å)
C1=C2,1.333
C2-C3,1.497
C2-C4,1.496
C4-O5,1.424
O5-C6,1.351
C6=C7,1.340
C7-C8,1.468
C8:C9,1.400
C9:C10,1.388
C10:C11,1.392
C11:C12,1.390
C12:C13,1.390
C13:C8,1.398

angle,value (degrees)
C1-C2-C3,123.4
C1-C2-C4,120.3
C3-C2-C4,116.3
C2-C4-O5,108.3
C4-O5-C6,116.2
O5-C6-C7,127.5
C6-C7-C8,123.5
C7-C8-C9,123.0
C7-C8-C13,118.9
C9-C8-C13,118.0
C8-C9-C10,120.8
C9-C10-C11,120.5
C10-C11-C12,119.3
C11-C12-C13,120.1

C=C(C=O)CO/C=C/Br:

bond,length (Å)
C1=C2,1.335
C2-C3,1.474
C3=O4,1.212
C2-C5,1.502
C5-O6,1.417
O6-C7,1.355
C7=C8,1.333
C8-Br9,1.881

angle,value (degrees)
C1-C2-C3,118.9
C1-C2-C5,125.0
C3-C2-C5,116.1
C2-C3-O4,123.3
C2-C5-O6,113.3
C5-O6-C7,117.0
O6-C7-C8,126.9
C7-C8-Br9,119.9